Acidities, computed (gas phase, 298.15 K, from a machine-learned potential, ±1.9 kJ/mol):

CSC(O)C(=O)CBr

| ion formed | atom | deprotonation enthalpy (kJ/mol) |
| --- | --- | --- |
| CSC(O)C(=O)[CH-]Br | C | 1434.1 |
| CS[C-](O)C(=O)CBr | C | 1434.7 |

CC(=O)CCC(O)C#N

| ion formed | atom | deprotonation enthalpy (kJ/mol) |
| --- | --- | --- |
| CC(=O)[CH-]CC(O)C#N | C | 1434.7 |
| [CH2-]C(=O)CCC(O)C#N | C | 1444.2 |
| CC(=O)CCC([O-])C#N | O | 1473.4 |
| CC(=O)CC[C-](O)C#N | C | 1555.2 |

Cn1ncc(NO)n1

| ion formed | atom | deprotonation enthalpy (kJ/mol) |
| --- | --- | --- |
| Cn1ncc([N-]O)n1 | N | 1492.5 |
| Cn1ncc(N[O-])n1 | O | 1526.9 |

CC(=O)OC(C)C(C)=O

| ion formed | atom | deprotonation enthalpy (kJ/mol) |
| --- | --- | --- |
| [CH2-]C(=O)C(C)OC(C)=O | C | 1512.3 |
| [CH2-]C(=O)OC(C)C(C)=O | C | 1518.3 |

CC1CC(F)C(=O)O1

| ion formed | atom | deprotonation enthalpy (kJ/mol) |
| --- | --- | --- |
| CC1C[C-](F)C(=O)O1 | C | 1540.0 |